Enthalpies of homolysis, computed (gas phase, 298.15 K, some bonds left out, machine-learned potential, ±1.7 kJ/mol)

**[N-]=[N+]=CCC(=O)O**

bond: radicals formed; enthalpy of homolysis (kJ/mol)
C-O: [N-]=[N+]=CC[C]=O + [OH]; 454.2
C-H: [N-]=[N+]=[C]CC(=O)O + [H]; 402.8
C-C: [CH]=[N+]=[N-] + [CH2]C(=O)O; 338.4
C-H: [N-]=[N+]=C[CH]C(=O)O + [H]; 311.6
C-C: [CH2]C=[N+]=[N-] + O=[C]O; 305.8

**[N-]=[N+]=CCCO**

O-H: [N-]=[N+]=CCC[O] + [H]; 443.6
C-O: [CH2]CC=[N+]=[N-] + [OH]; 398.8
C-H: [N-]=[N+]=CC[CH]O + [H]; 396.8
C-H: [N-]=[N+]=[C]CCO + [H]; 396.7
C-C: [CH]=[N+]=[N-] + [CH2]CO; 363.5
C-H: [N-]=[N+]=C[CH]CO + [H]; 314.2
C-C: [CH2]C=[N+]=[N-] + [CH2]O; 288.8

**[N-]=[N+]=CCCl**

C-H: [N-]=[N+]=[C]CCl + [H]; 407.3
C-C: [CH]=[N+]=[N-] + [CH2]Cl; 355.9
C-H: [N-]=[N+]=C[CH]Cl + [H]; 323.2
C-Cl: [CH2]C=[N+]=[N-] + [Cl]; 278.5

**[N-]=[N+]=CCN**

N-H: [N-]=[N+]=CC[NH] + [H]; 423.1
C-H: [N-]=[N+]=[C]CN + [H]; 399.6
C-C: [CH]=[N+]=[N-] + [CH2]N; 331.2
C-N: [CH2]C=[N+]=[N-] + [NH2]; 283.6
C-H: [N-]=[N+]=C[CH]N + [H]; 262.8

**[N-]=[N+]=CCO**

O-H: [N-]=[N+]=CC[O] + [H]; 439.1
C-H: [N-]=[N+]=[C]CO + [H]; 405.5
C-C: [CH]=[N+]=[N-] + [CH2]O; 350.4
C-O: [CH2]C=[N+]=[N-] + [OH]; 320.6
C-H: [N-]=[N+]=C[CH]O + [H]; 274.1

**[N-]=[N+]=CCl**

C-H: [N-]=[N+]=[C]Cl + [H]; 387.0
C-Cl: [CH]=[N+]=[N-] + [Cl]; 306.9

**[N-]=[N+]=COC(F)(F)F**

C-F: [N-]=[N+]=CO[C](F)F + [F]; 538.1
C-H: [N-]=[N+]=[C]OC(F)(F)F + [H]; 376.3
C-O: [CH]=[N+]=[N-] + [O]C(F)(F)F; 357.1
C-O: [N-]=[N+]=C[O] + F[C](F)F; 214.1

**[N-]=[N+]=C[N+](=O)[O-]**

C-H: [N-]=[N+]=[C][N+](=O)[O-] + [H]; 439.8
C-N: [CH]=[N+]=[N-] + O=[N+][O-]; 230.8